Calculated conformers (gas phase, atoms numbered as in the SMILES, hydrogens last, from a machine-learned potential, ±0.1 kcal/mol)

CC(=O)C#C[C@H](O)Cc1cnn([C@H](N)F)c1:

| conformer | shape | ΔE (kcal/mol) |
| --- | --- | --- |
| 1 | C5-C6-O7-H21 -65°; C5-C6-C8-C9 61°; C6-C8-C9-C10 91°; N11-N12-C13-N14 -108°; N12-C13-N14-H26 -56°; hydrogen bond N14-H···O3 2.18 Å | 0.00 |
| 2 | C5-C6-O7-H21 -56°; C5-C6-C8-C9 -61°; C6-C8-C9-C10 -101°; N11-N12-C13-N14 39°; N12-C13-N14-H26 -48° | 1.73 |
| 3 | C5-C6-O7-H21 -180°; C5-C6-C8-C9 179°; C6-C8-C9-C10 -89°; N11-N12-C13-N14 38°; N12-C13-N14-H26 -49° | 3.00 |
| 4 | C5-C6-O7-H21 -67°; C5-C6-C8-C9 65°; C6-C8-C9-C10 -83°; N11-N12-C13-N14 -7°; N12-C13-N14-H26 121°; hydrogen bond N14-H···N11 2.15 Å | 4.10 |

CC(=O)C#C[C@H](O)Cc1cnn([C@@H](N)F)c1:

| conformer | shape | ΔE (kcal/mol) |
| --- | --- | --- |
| 1 | C5-C6-O7-H21 58°; C5-C6-C8-C9 -58°; C6-C8-C9-C10 -93°; N11-N12-C13-N14 111°; N12-C13-N14-H26 179°; hydrogen bond N14-H···O3 2.21 Å | 0.00 |
| 2 | C5-C6-O7-H21 -59°; C5-C6-C8-C9 63°; C6-C8-C9-C10 -88°; N11-N12-C13-N14 -39°; N12-C13-N14-H26 48° | 0.19 |
| 3 | C5-C6-O7-H21 -56°; C5-C6-C8-C9 -62°; C6-C8-C9-C10 -106°; N11-N12-C13-N14 -41°; N12-C13-N14-H26 171° | 0.67 |
| 4 | C5-C6-O7-H21 49°; C5-C6-C8-C9 47°; C6-C8-C9-C10 -115°; N11-N12-C13-N14 -40°; N12-C13-N14-H26 47° | 0.74 |
| 5 | C5-C6-O7-H21 46°; C5-C6-C8-C9 49°; C6-C8-C9-C10 63°; N11-N12-C13-N14 -41°; N12-C13-N14-H26 48° | 1.50 |

CC(=O)C#CC1CCCCC1:

| conformer | shape | ΔE (kcal/mol) |
| --- | --- | --- |
| 1 | C5 on C6 equatorial | 0.00 |
| 2 | differs in other angles | 5.97 |
| 3 | differs in other angles | 6.20 |

CC(=O)C#CCN(C)[C@H]1N[C@H](S)[C@@H]1S(C)(=O)=O:

| conformer | shape | ΔE (kcal/mol) |
| --- | --- | --- |
| 1 | C5-C6-N7-C8 -70°; C6-N7-C9-N10 -59°; N10-C11-S12-H29 -71°; C11-C13-S14-C15 61° | 0.00 |
| 2 | C5-C6-N7-C8 65°; C6-N7-C9-N10 -168°; N10-C11-S12-H29 -174°; C11-C13-S14-C15 -76° | 0.69 |
| 3 | C5-C6-N7-C8 65°; C6-N7-C9-N10 60°; N10-C11-S12-H29 -63°; C11-C13-S14-C15 77° | 1.03 |
| 4 | C5-C6-N7-C8 -165°; C6-N7-C9-N10 -176°; N10-C11-S12-H29 -53°; C11-C13-S14-C15 81° | 1.17 |
| 5 | C5-C6-N7-C8 -68°; C6-N7-C9-N10 -177°; N10-C11-S12-H29 -65°; C11-C13-S14-C15 74° | 1.26 |